## Bond dissociation enthalpies (computed, gas phase, 298.15 K, ±1.8 kJ/mol)

### NC(=O)C1C2C=CC21

bond: radicals formed, bond dissociation enthalpy (kJ/mol)
C-C: N[C]=O + [CH]1C2C=CC12, 394.2
C-N: [NH2] + O=[C]C1C2C=CC12, 413.2
C-H: NC(=O)[C]1C2C=CC12 + [H], 432.0
C-H: NC(=O)C1C2[C]=CC21 + [H], 461.4
N-H: [NH]C(=O)C1C2C=CC21 + [H], 469.9
C-H: NC(=O)C1[C]2C=CC21 + [H], 472.2

### NC1C2C=CC12

C-N: [NH2] + [CH]1C2C=CC12, 393.8
N-H: [NH]C1C2C=CC12 + [H], 404.6
C-H: N[C]1C2C=CC12 + [H], 413.4
C-H: NC1C2[C]=CC12 + [H], 458.7
C-H: NC1[C]2C=CC21 + [H], 464.6